Conformers, computed (gas phase, atoms numbered as in the SMILES, hydrogens last, from a machine-learned potential, ±0.4 kJ/mol)

CN[C@H]1[C@H](/C=N\O)[C@]23OCC[C@@H]2CS[C@H](O)[C@@H]3N1C=O

| conformer | shape | relative energy (kJ/mol) |
| --- | --- | --- |
| 1 | C1-N2-C3-C4 75°; C3-C4-C5-N6 132°; C5-N6-O7-H28 -177°; S14-C15-O16-H37 -135°; C17-N18-C19-O20 -16°; hydrogen bond O16-H···O20 1.74 Å | 0.00 |
| 2 | C1-N2-C3-C4 -49°; C3-C4-C5-N6 127°; C5-N6-O7-H28 -177°; S14-C15-O16-H37 51°; C17-N18-C19-O20 8°; C4 on C8 axial; O9 on C8 equatorial; C11 on C12 equatorial; O16 on C15 axial; N18 on C17 equatorial | 0.17 |
| 3 | C1-N2-C3-C4 -46°; C3-C4-C5-N6 131°; C5-N6-O7-H28 -177°; S14-C15-O16-H37 -145°; C17-N18-C19-O20 -5°; hydrogen bond O16-H···O20 1.84 Å | 4.41 |
| 4 | C1-N2-C3-C4 154°; C3-C4-C5-N6 135°; C5-N6-O7-H28 -175°; S14-C15-O16-H37 -147°; C17-N18-C19-O20 -6°; hydrogen bond O16-H···O20 1.89 Å | 11.05 |
| 5 | C1-N2-C3-C4 80°; C3-C4-C5-N6 126°; C5-N6-O7-H28 -178°; S14-C15-O16-H37 52°; C17-N18-C19-O20 12°; C4 on C8 axial; O9 on C8 equatorial; C11 on C12 equatorial; O16 on C15 axial; N18 on C17 equatorial | 12.01 |

CN[C@H]1[C@@H](/C=N/O)CN[C@@H]1/N=C/[C@H]1CCC[C@H]1C(=O)OC

| conformer | shape | relative energy (kJ/mol) |
| --- | --- | --- |
| 1 | C1-N2-C3-C4 66°; C3-C4-C5-N6 -111°; C5-N6-O7-H29 178°; N9-C10-N11-C12 144°; N11-C12-C13-C14 135° | 0.00 |
| 2 | C1-N2-C3-C4 67°; C3-C4-C5-N6 -110°; C5-N6-O7-H29 179°; N9-C10-N11-C12 146°; N11-C12-C13-C14 -129° | 0.39 |
| 3 | C1-N2-C3-C4 77°; C3-C4-C5-N6 -125°; C5-N6-O7-H29 180°; N9-C10-N11-C12 15°; N11-C12-C13-C14 -10° | 8.39 |
| 4 | C1-N2-C3-C4 171°; C3-C4-C5-N6 -114°; C5-N6-O7-H29 179°; N9-C10-N11-C12 118°; N11-C12-C13-C14 -13° | 11.00 |
| 5 | C1-N2-C3-C4 62°; C3-C4-C5-N6 13°; C5-N6-O7-H29 -177°; N9-C10-N11-C12 134°; N11-C12-C13-C14 -6°; hydrogen bond N2-H···N6 2.25 Å | 14.16 |

CN[C@H]1[C@@H](/C=N\O)CN[C@H]1/N=C/[C@@H]1CCC[C@@H]1C(=O)OC

| conformer | shape | relative energy (kJ/mol) |
| --- | --- | --- |
| 1 | C1-N2-C3-C4 70°; C3-C4-C5-N6 -115°; C5-N6-O7-H29 -179°; N9-C10-N11-C12 -136°; N11-C12-C13-C14 -164° | 0.00 |
| 2 | C1-N2-C3-C4 173°; C3-C4-C5-N6 -113°; C5-N6-O7-H29 -180°; N9-C10-N11-C12 -121°; N11-C12-C13-C14 139° | 1.01 |
| 3 | C1-N2-C3-C4 60°; C3-C4-C5-N6 -115°; C5-N6-O7-H29 -178°; N9-C10-N11-C12 -125°; N11-C12-C13-C14 -130° | 3.14 |
| 4 | C1-N2-C3-C4 147°; C3-C4-C5-N6 -164°; C5-N6-O7-H29 179°; N9-C10-N11-C12 1°; N11-C12-C13-C14 -18°; hydrogen bond N2-H···O19 2.27 Å | 9.24 |
| 5 | C1-N2-C3-C4 55°; C3-C4-C5-N6 -174°; C5-N6-O7-H29 179°; N9-C10-N11-C12 -9°; N11-C12-C13-C14 -117° | 9.67 |

CN[C@H]1[C@H](CCCO)[C@H]1SC

| conformer | shape | relative energy (kJ/mol) |
| --- | --- | --- |
| 1 | C1-N2-C3-C4 73°; C3-C4-C5-C6 85°; C4-C5-C6-C7 -180°; C5-C6-C7-O8 63°; C6-C7-O8-H24 -178° | 0.00 |
| 2 | C1-N2-C3-C4 72°; C3-C4-C5-C6 -151°; C4-C5-C6-C7 177°; C5-C6-C7-O8 62°; C6-C7-O8-H24 179° | 1.08 |
| 3 | C1-N2-C3-C4 72°; C3-C4-C5-C6 86°; C4-C5-C6-C7 -177°; C5-C6-C7-O8 62°; C6-C7-O8-H24 67° | 1.13 |
| 4 | C1-N2-C3-C4 72°; C3-C4-C5-C6 81°; C4-C5-C6-C7 65°; C5-C6-C7-O8 59°; C6-C7-O8-H24 65° | 2.56 |
| 5 | C1-N2-C3-C4 73°; C3-C4-C5-C6 -144°; C4-C5-C6-C7 -65°; C5-C6-C7-O8 -176°; C6-C7-O8-H24 -65° | 3.38 |

CN[C@H]1[C@@H](CCCO)[C@H]1SC

| conformer | shape | relative energy (kJ/mol) |
| --- | --- | --- |
| 1 | C1-N2-C3-C4 82°; C3-C4-C5-C6 168°; C4-C5-C6-C7 -68°; C5-C6-C7-O8 -68°; C6-C7-O8-H24 95° | 0.00 |
| 2 | C1-N2-C3-C4 77°; C3-C4-C5-C6 148°; C4-C5-C6-C7 -179°; C5-C6-C7-O8 -62°; C6-C7-O8-H24 -180° | 0.71 |
| 3 | C1-N2-C3-C4 -153°; C3-C4-C5-C6 -74°; C4-C5-C6-C7 138°; C5-C6-C7-O8 -70°; C6-C7-O8-H24 39°; hydrogen bond O8-H···N2 2.18 Å | 1.36 |
| 4 | C1-N2-C3-C4 77°; C3-C4-C5-C6 145°; C4-C5-C6-C7 58°; C5-C6-C7-O8 61°; C6-C7-O8-H24 -65° | 4.19 |
| 5 | C1-N2-C3-C4 79°; C3-C4-C5-C6 -106°; C4-C5-C6-C7 179°; C5-C6-C7-O8 64°; C6-C7-O8-H24 -178° | 5.09 |

CN[C@H]1[C@H]2C[C@H](Cl)C[C@H](OCNc3nnns3)[C@@H]2O[C@H]1CN

| conformer | shape | relative energy (kJ/mol) |
| --- | --- | --- |
| 1 | C1-N2-C3-C4 92°; C8-C9-O10-C11 83°; C9-O10-C11-N12 166°; O10-C11-N12-C13 -57°; C11-N12-C13-N14 168°; C3 on C4 equatorial; Cl7 on C6 axial; O10 on C9 axial; O19 on C18 equatorial | 0.00 |
| 2 | C1-N2-C3-C4 156°; C8-C9-O10-C11 133°; C9-O10-C11-N12 69°; O10-C11-N12-C13 -97°; C11-N12-C13-N14 -10° | 8.21 |
| 3 | C1-N2-C3-C4 102°; C8-C9-O10-C11 -118°; C9-O10-C11-N12 -151°; O10-C11-N12-C13 69°; C11-N12-C13-N14 -166°; C3 on C4 equatorial; Cl7 on C6 axial; O10 on C9 axial; O19 on C18 equatorial; hydrogen bond N2-H···N22 2.06 Å | 12.51 |
| 4 | C1-N2-C3-C4 154°; C8-C9-O10-C11 153°; C9-O10-C11-N12 178°; O10-C11-N12-C13 -179°; C11-N12-C13-N14 8°; C3 on C4 equatorial; Cl7 on C6 axial; O10 on C9 axial; O19 on C18 equatorial | 16.71 |
| 5 | C1-N2-C3-C4 91°; C8-C9-O10-C11 152°; C9-O10-C11-N12 -70°; O10-C11-N12-C13 -64°; C11-N12-C13-N14 -163° | 19.77 |